**Interaction energies (computed, gas phase, molecules kept rigid in the shapes that they have in contact, zero with the same shapes far apart, from a machine-learned potential, ±0.1 kcal/mol)**

C#CCC=C and c1ccsc1, C···S

distance (Å): interaction energy (kcal/mol)
3.40: -1.7
3.60: -3.4
3.80: -3.7
4.00: -3.5
4.20: -3.1
4.50: -2.4
4.80: -1.7
5.30: -1.0
5.80: -0.6
6.80: -0.2
7.80: -0.1
9.80: 0.0

N and CCCC, N···C

3.27: -0.5
3.47: -1.2
3.67: -1.3
3.87: -1.2
4.07: -1.1
4.37: -0.8
4.67: -0.6
5.17: -0.3
5.67: -0.2
6.67: -0.1
7.67: 0.0
9.67: 0.0

CC=O and FC(F)F, O···C

2.71: -1.8
2.91: -3.9
3.11: -4.3
3.31: -4.1
3.51: -3.6
3.81: -2.8
4.11: -2.2
4.61: -1.4
5.11: -1.0
6.11: -0.5
7.11: -0.3
9.11: -0.1

O=NCC[SiH3] and ClC(Cl)Cl, N···Cl

3.29: -3.2
3.49: -4.5
3.69: -4.8
3.89: -4.6
4.09: -4.2
4.39: -3.4
4.69: -2.6
5.19: -1.7
5.69: -1.1
6.69: -0.5
7.69: -0.2
9.69: -0.1

CNC(=O)CF and CC, C···C

3.15: -0.8
3.35: -2.2
3.55: -2.5
3.75: -2.3
3.95: -2.0
4.25: -1.5
4.55: -1.0
5.05: -0.6
5.55: -0.3
6.55: -0.1
7.55: -0.1
9.55: 0.0

CC1CCC1 and ClC(Cl)Cl, C···Cl

3.43: -1.4
3.63: -2.9
3.83: -3.2
4.03: -3.0
4.23: -2.6
4.53: -2.0
4.83: -1.4
5.33: -0.8
5.83: -0.4
6.83: -0.2
7.83: -0.1
9.83: 0.0